**Bond dissociation enthalpy by substituent (calculated, gas phase, 298.15 K, ±0.02 eV)**

substituent	molecule	product	bond dissociation enthalpy (eV)
phenyl	CS(=O)(=O)C(N)C(=O)NCc1ccccc1	CS(=O)(=O)C(N)C([NH])=O + [CH2]c1ccccc1	3.802
formyl	CS(=O)(=O)C(N)C(=O)NCC=O	CS(=O)(=O)C(N)C([NH])=O + [CH2]C=O	4.062
mercapto	CS(=O)(=O)C(N)C(=O)NCS	CS(=O)(=O)C(N)C([NH])=O + [CH2]S	4.066
dimethylamino	CN(C)CNC(=O)C(N)S(C)(=O)=O	[CH2]N(C)C + CS(=O)(=O)C(N)C([NH])=O	4.095
acetamido	CC(=O)NCNC(=O)C(N)S(C)(=O)=O	[CH2]NC(C)=O + CS(=O)(=O)C(N)C([NH])=O	4.218
hydroxy	CS(=O)(=O)C(N)C(=O)NCO	CS(=O)(=O)C(N)C([NH])=O + [CH2]O	4.368
isopropyl	CC(C)CNC(=O)C(N)S(C)(=O)=O	[CH2]C(C)C + CS(=O)(=O)C(N)C([NH])=O	4.374
fluoro	CS(=O)(=O)C(N)C(=O)NCF	CS(=O)(=O)C(N)C([NH])=O + [CH2]F	4.486

substituent	molecule	product	bond dissociation enthalpy (eV)
carboxy	O=C(O)c1cccc(C(F)(F)F)c1	O=C(O)c1cc[c]c(C(F)(F)F)c1 + [H]	4.956
acetyl	CC(=O)c1cccc(C(F)(F)F)c1	CC(=O)c1cc[c]c(C(F)(F)F)c1 + [H]	4.960
benzyl	FC(F)(F)c1cccc(Cc2ccccc2)c1	FC(F)(F)c1[c]ccc(Cc2ccccc2)c1 + [H]	4.962
carbamoyl	NC(=O)c1cccc(C(F)(F)F)c1	NC(=O)c1cc[c]c(C(F)(F)F)c1 + [H]	4.962
acetoxy	CC(=O)Oc1cccc(C(F)(F)F)c1	CC(=O)Oc1cc[c]c(C(F)(F)F)c1 + [H]	4.975
methylthio	CSc1cccc(C(F)(F)F)c1	CSc1cc[c]c(C(F)(F)F)c1 + [H]	4.982
hydroxy	Oc1cccc(C(F)(F)F)c1	Oc1cc[c]c(C(F)(F)F)c1 + [H]	4.995
dimethylamino	CN(C)c1cccc(C(F)(F)F)c1	CN(C)c1cc[c]c(C(F)(F)F)c1 + [H]	4.996

substituent	molecule	product	bond dissociation enthalpy (eV)
methoxy	COc1ccc(-c2ccccc2)s1	COc1c[c]c(-c2ccccc2)s1 + [H]	4.964
amino	Nc1ccc(-c2ccccc2)s1	Nc1c[c]c(-c2ccccc2)s1 + [H]	4.965
tert-butyl	CC(C)(C)c1ccc(-c2ccccc2)s1	CC(C)(C)c1c[c]c(-c2ccccc2)s1 + [H]	4.976
cyclopropyl	c1ccc(-c2ccc(C3CC3)s2)cc1	[c]1cc(C2CC2)sc1-c1ccccc1 + [H]	4.976
benzyl	c1ccc(Cc2ccc(-c3ccccc3)s2)cc1	[c]1cc(Cc2ccccc2)sc1-c1ccccc1 + [H]	4.980
acetyl	CC(=O)c1ccc(-c2ccccc2)s1	CC(=O)c1c[c]c(-c2ccccc2)s1 + [H]	4.990
carboxy	O=C(O)c1ccc(-c2ccccc2)s1	O=C(O)c1c[c]c(-c2ccccc2)s1 + [H]	5.003
methoxycarbonyl	COC(=O)c1ccc(-c2ccccc2)s1	COC(=O)c1c[c]c(-c2ccccc2)s1 + [H]	5.006